Computed positions (Å), a relaxed molecule. Atoms in the order of the SMILES, hydrogens last

CC(C)c1cccc(C2CC2)c1

atom x y z
C1 -0.174 -3.204 0.173
C2 -0.269 -2.012 -0.778
C3 -1.317 -2.269 -1.859
C4 -0.550 -0.730 -0.029
C5 -1.728 -0.571 0.705
C6 -1.973 0.612 1.386
C7 -1.049 1.652 1.346
C8 0.132 1.519 0.621
C9 1.107 2.638 0.591
C10 1.916 2.920 -0.649
C11 2.590 2.364 0.566
C12 0.363 0.320 -0.059
H13 -1.128 -3.375 0.673
H14 0.581 -3.034 0.941
H15 0.086 -4.111 -0.373
H16 0.701 -1.893 -1.269
H17 -1.381 -1.430 -2.551
H18 -2.302 -2.412 -1.413
H19 -1.072 -3.167 -2.426
H20 -2.454 -1.372 0.745
H21 -2.887 0.729 1.952
H22 -1.247 2.572 1.879
H23 0.799 3.505 1.157
H24 2.097 3.953 -0.905
H25 1.763 2.260 -1.490
H26 2.891 1.327 0.550
H27 3.230 3.018 1.139
H28 1.275 0.192 -0.631

Bonds of each atom but hydrogen, with their lengths:
C1: C2 1.528, H13 1.091, H14 1.090, H15 1.090
C2: C1 1.528, C3 1.527, C4 1.511, H16 1.094
C3: C2 1.527, H17 1.089, H18 1.091, H19 1.090
C4: C2 1.511, C5 1.397, C12 1.392
C5: C4 1.397, C6 1.387, H20 1.082
C6: C5 1.387, C7 1.392, H21 1.081
C7: C6 1.392, C8 1.392, H22 1.082
C8: C7 1.392, C9 1.484, C12 1.398
C9: C8 1.484, C10 1.507, C11 1.508, H23 1.080
C10: C9 1.507, C11 1.497, H24 1.080, H25 1.080
C11: C9 1.508, C10 1.497, H26 1.080, H27 1.080
C12: C4 1.392, C8 1.398, H28 1.084

Aromatic bonds: C4:C5, C4:C12, C5:C6, C6:C7, C7:C8, C8:C12